Electron affinities of radicals (calculated, gas phase, 298.15 K, ±2 kJ/mol)

{"radical": "CN(C)c1nc(C[NH])cs1", "anion": "CN(C)c1nc(C[NH-])cs1", "electron_affinity_kj_per_mol": 77.3}